Bond strengths (computed, gas phase, 298.15 K, machine-learned potential, ±2 kJ/mol)

COC(Cc1ccc(N)cc1)OC

bond	radicals formed	bond dissociation enthalpy (kJ/mol)
C-H	COC(Cc1c[c]c(N)cc1)OC + [H]	473
C-H	COC(Cc1[c]cc(N)cc1)OC + [H]	470
C-C	[CH2]C(OC)OC + Nc1cc[c]cc1	438
C-N	COC(Cc1cc[c]cc1)OC + [NH2]	435
C-H	CO[C](Cc1ccc(N)cc1)OC + [H]	403
C-H	[CH2]OC(Cc1ccc(N)cc1)OC + [H]	403
N-H	COC(Cc1ccc([NH])cc1)OC + [H]	376
C-O	C[O] + CO[CH]Cc1ccc(N)cc1	373
C-H	COC([CH]c1ccc(N)cc1)OC + [H]	366
C-O	[CH3] + COC([O])Cc1ccc(N)cc1	344
C-C	CO[CH]OC + [CH2]c1ccc(N)cc1	317

COC(Cc1ccccc1)(OC)C1CO1

bond	radicals formed	bond dissociation enthalpy (kJ/mol)
C-H	COC(Cc1[c]cccc1)(OC)C1CO1 + [H]	473
C-H	COC(Cc1cc[c]cc1)(OC)C1CO1 + [H]	472
C-H	COC(Cc1c[c]ccc1)(OC)C1CO1 + [H]	470
C-C	[CH2]C(OC)(OC)C1CO1 + [c]1ccccc1	438
C-H	COC(Cc1ccccc1)(OC)[C]1CO1 + [H]	437
C-H	COC(Cc1ccccc1)(OC)C1[CH]O1 + [H]	436
C-H	[CH2]OC(Cc1ccccc1)(OC)C1CO1 + [H]	404
C-C	CO[C](Cc1ccccc1)OC + [CH]1CO1	390
C-H	COC([CH]c1ccccc1)(OC)C1CO1 + [H]	377
C-O	C[O] + CO[C](Cc1ccccc1)C1CO1	370
C-O	[CH3] + COC([O])(Cc1ccccc1)C1CO1	349
C-C	CO[C](OC)C1CO1 + [CH2]c1ccccc1	315

COC(Cc1ccco1)(OC)C(C)C

bond	radicals formed	bond dissociation enthalpy (kJ/mol)
C-H	COC(Cc1cc[c]o1)(OC)C(C)C + [H]	501
C-H	COC(Cc1[c]cco1)(OC)C(C)C + [H]	501
C-H	COC(Cc1c[c]co1)(OC)C(C)C + [H]	500
C-C	[CH2]C(OC)(OC)C(C)C + [c]1ccco1	467
C-H	[CH2]C(C)C(Cc1ccco1)(OC)OC + [H]	422
C-H	[CH2]OC(Cc1ccco1)(OC)C(C)C + [H]	408
C-H	COC(Cc1ccco1)(OC)[C](C)C + [H]	395
C-H	COC([CH]c1ccco1)(OC)C(C)C + [H]	375
C-O	C[O] + CO[C](Cc1ccco1)C(C)C	370
C-C	C[CH]C(Cc1ccco1)(OC)OC + [CH3]	363
C-C	CO[C](Cc1ccco1)OC + C[CH]C	353
C-O	[CH3] + COC([O])(Cc1ccco1)C(C)C	340
C-C	CO[C](OC)C(C)C + [CH2]c1ccco1	296

COC(Cc1ccco1)(OC)OC(C)=O

bond	radicals formed	bond dissociation enthalpy (kJ/mol)
C-H	COC(Cc1[c]cco1)(OC)OC(C)=O + [H]	503
C-H	COC(Cc1c[c]co1)(OC)OC(C)=O + [H]	501
C-H	COC(Cc1cc[c]o1)(OC)OC(C)=O + [H]	501
C-C	[CH2]C(OC)(OC)OC(C)=O + [c]1ccco1	474
C-H	[CH2]C(=O)OC(Cc1ccco1)(OC)OC + [H]	412
C-O	COC([O])(Cc1ccco1)OC + C[C]=O	411
C-H	[CH2]OC(Cc1ccco1)(OC)OC(C)=O + [H]	406
C-C	COC(Cc1ccco1)(OC)O[C]=O + [CH3]	387
C-O	C[O] + CO[C](Cc1ccco1)OC(C)=O	380
C-O	CO[C](Cc1ccco1)OC + CC([O])=O	380
C-H	COC([CH]c1ccco1)(OC)OC(C)=O + [H]	368
C-O	[CH3] + COC([O])(Cc1ccco1)OC(C)=O	359
C-C	CO[C](OC)OC(C)=O + [CH2]c1ccco1	311

COC(Cc1ccco1)OC

bond	radicals formed	bond dissociation enthalpy (kJ/mol)
C-H	COC(Cc1cc[c]o1)OC + [H]	501
C-H	COC(Cc1c[c]co1)OC + [H]	501
C-H	COC(Cc1[c]cco1)OC + [H]	501
C-C	[CH2]C(OC)OC + [c]1ccco1	473
C-H	CO[C](Cc1ccco1)OC + [H]	404
C-H	[CH2]OC(Cc1ccco1)OC + [H]	403
C-H	COC([CH]c1ccco1)OC + [H]	378
C-O	C[O] + CO[CH]Cc1ccco1	374
C-O	[CH3] + COC([O])Cc1ccco1	347
C-C	CO[CH]OC + [CH2]c1ccco1	308

COC(Cc1cccs1)OC

bond	radicals formed	bond dissociation enthalpy (kJ/mol)
C-H	COC(Cc1cc[c]s1)OC + [H]	489
C-H	COC(Cc1c[c]cs1)OC + [H]	482
C-H	COC(Cc1[c]ccs1)OC + [H]	480
C-C	[CH2]C(OC)OC + [c]1cccs1	455
C-H	[CH2]OC(Cc1cccs1)OC + [H]	407
C-H	CO[C](Cc1cccs1)OC + [H]	402
C-O	C[O] + CO[CH]Cc1cccs1	372
C-H	COC([CH]c1cccs1)OC + [H]	369
C-O	[CH3] + COC([O])Cc1cccs1	346
C-C	CO[CH]OC + [CH2]c1cccs1	309